Conformers (calculated, gas phase, atoms numbered as in the SMILES, hydrogens last, ±0.1 kcal/mol)

**CC/C(=N/Cc1ccc(C(F)(F)F)cc1)OC**

| conformer | shape | relative energy (kcal/mol) |
| --- | --- | --- |
| 1 | C1-C2-C3-N4 2°; C3-N4-C5-C6 -180°; N4-C5-C6-C7 -179°; C8-C9-C10-F11 -76°; C2-C3-O16-C17 5° | 0.00 |
| 2 | C1-C2-C3-N4 0°; C3-N4-C5-C6 -80°; N4-C5-C6-C7 -59°; C8-C9-C10-F11 152°; C2-C3-O16-C17 -1° | 0.65 |
| 3 | C1-C2-C3-N4 1°; C3-N4-C5-C6 -77°; N4-C5-C6-C7 127°; C8-C9-C10-F11 -78°; C2-C3-O16-C17 -2° | 0.70 |
| 4 | C1-C2-C3-N4 0°; C3-N4-C5-C6 179°; N4-C5-C6-C7 -100°; C8-C9-C10-F11 -88°; C2-C3-O16-C17 -1° | 1.28 |
| 5 | C1-C2-C3-N4 -95°; C3-N4-C5-C6 -79°; N4-C5-C6-C7 -60°; C8-C9-C10-F11 -31°; C2-C3-O16-C17 16° | 1.42 |

**CC/C(=N\Cc1ccc(C(F)(F)F)cc1)OC**

| conformer | shape | relative energy (kcal/mol) |
| --- | --- | --- |
| 1 | C1-C2-C3-N4 104°; C3-N4-C5-C6 -77°; N4-C5-C6-C7 136°; C8-C9-C10-F11 91°; C2-C3-O16-C17 177° | 0.00 |
| 2 | C1-C2-C3-N4 79°; C3-N4-C5-C6 -111°; N4-C5-C6-C7 -34°; C8-C9-C10-F11 -151°; C2-C3-O16-C17 177° | 0.15 |
| 3 | C1-C2-C3-N4 -94°; C3-N4-C5-C6 171°; N4-C5-C6-C7 10°; C8-C9-C10-F11 -86°; C2-C3-O16-C17 -177° | 0.31 |
| 4 | C1-C2-C3-N4 -92°; C3-N4-C5-C6 -88°; N4-C5-C6-C7 142°; C8-C9-C10-F11 -149°; C2-C3-O16-C17 -177° | 0.44 |
| 5 | C1-C2-C3-N4 169°; C3-N4-C5-C6 -87°; N4-C5-C6-C7 144°; C8-C9-C10-F11 33°; C2-C3-O16-C17 -179° | 1.04 |

**CC/C(=N/Cc1ccc(N)cc1)OC**

| conformer | shape | relative energy (kcal/mol) |
| --- | --- | --- |
| 1 | C1-C2-C3-N4 -1°; C3-N4-C5-C6 176°; N4-C5-C6-C7 -164°; C8-C9-N10-H24 28°; C2-C3-O13-C14 2° | 0.00 |
| 2 | C1-C2-C3-N4 2°; C3-N4-C5-C6 179°; N4-C5-C6-C7 -13°; C8-C9-N10-H24 -28°; C2-C3-O13-C14 4° | 0.02 |
| 3 | C1-C2-C3-N4 -2°; C3-N4-C5-C6 -82°; N4-C5-C6-C7 113°; C8-C9-N10-H24 156°; C2-C3-O13-C14 -8° | 0.05 |
| 4 | C1-C2-C3-N4 -99°; C3-N4-C5-C6 -85°; N4-C5-C6-C7 -65°; C8-C9-N10-H24 -155°; C2-C3-O13-C14 22° | 0.82 |
| 5 | C1-C2-C3-N4 -99°; C3-N4-C5-C6 172°; N4-C5-C6-C7 25°; C8-C9-N10-H24 -155°; C2-C3-O13-C14 21° | 1.06 |

**CC/C(=N/Cc1ccco1)OC**

| conformer | shape | relative energy (kcal/mol) |
| --- | --- | --- |
| 1 | C1-C2-C3-N4 -3°; C3-N4-C5-C6 -178°; N4-C5-C6-C7 -1°; C2-C3-O11-C12 -5° | 0.00 |
| 2 | C1-C2-C3-N4 0°; C3-N4-C5-C6 176°; N4-C5-C6-C7 -111°; C2-C3-O11-C12 3° | 0.92 |
| 3 | C1-C2-C3-N4 1°; C3-N4-C5-C6 -87°; N4-C5-C6-C7 -3°; C2-C3-O11-C12 -2° | 0.94 |
| 4 | C1-C2-C3-N4 -94°; C3-N4-C5-C6 -176°; N4-C5-C6-C7 2°; C2-C3-O11-C12 12° | 1.13 |
| 5 | C1-C2-C3-N4 -98°; C3-N4-C5-C6 -84°; N4-C5-C6-C7 98°; C2-C3-O11-C12 21° | 1.75 |

**CC/C(=N\Cc1ccco1)OC**

| conformer | shape | relative energy (kcal/mol) |
| --- | --- | --- |
| 1 | C1-C2-C3-N4 -90°; C3-N4-C5-C6 -98°; N4-C5-C6-C7 -113°; C2-C3-O11-C12 -177° | 0.00 |
| 2 | C1-C2-C3-N4 -94°; C3-N4-C5-C6 174°; N4-C5-C6-C7 3°; C2-C3-O11-C12 -177° | 0.29 |
| 3 | C1-C2-C3-N4 -105°; C3-N4-C5-C6 74°; N4-C5-C6-C7 -124°; C2-C3-O11-C12 -176° | 0.53 |
| 4 | C1-C2-C3-N4 163°; C3-N4-C5-C6 174°; N4-C5-C6-C7 -2°; C2-C3-O11-C12 -179° | 0.85 |
| 5 | C1-C2-C3-N4 93°; C3-N4-C5-C6 90°; N4-C5-C6-C7 -118°; C2-C3-O11-C12 178° | 0.96 |

**CCC/C(=N\CB(O)O)OC**

| conformer | shape | relative energy (kcal/mol) |
| --- | --- | --- |
| 1 | C1-C2-C3-C4 179°; C2-C3-C4-N5 93°; C4-N5-C6-B7 -171°; N5-C6-B7-O8 178°; C6-B7-O8-H21 180°; hydrogen bond O9-H···N5 2.10 Å | 0.00 |
| 2 | C1-C2-C3-C4 63°; C2-C3-C4-N5 -112°; C4-N5-C6-B7 177°; N5-C6-B7-O8 -179°; C6-B7-O8-H21 180°; hydrogen bond O9-H···N5 2.10 Å | 0.02 |
| 3 | C1-C2-C3-C4 64°; C2-C3-C4-N5 -112°; C4-N5-C6-B7 177°; N5-C6-B7-O8 -179°; C6-B7-O8-H21 0°; hydrogen bond O9-H···N5 2.10 Å | 2.56 |